**Conformers, computed (isolated molecules, atoms numbered as in the SMILES, hydrogens last, from a machine-learned potential, ±0.4 kJ/mol)**

**CC(=O)CCc1cccc(C(=O)O)c1**

conformer: shape | energy above the lowest (kJ/mol)
1: C1-C2-C4-C5 -161°; C2-C4-C5-C6 72°; C4-C5-C6-C7 -99°; C9-C10-C11-O12 179°; C10-C11-O13-H25 180° | 0.0
2: C1-C2-C4-C5 -161°; C2-C4-C5-C6 73°; C4-C5-C6-C7 -97°; C9-C10-C11-O12 0°; C10-C11-O13-H25 180° | 0.8
3: C1-C2-C4-C5 160°; C2-C4-C5-C6 -73°; C4-C5-C6-C7 -82°; C9-C10-C11-O12 1°; C10-C11-O13-H25 -180° | 2.5
4: C1-C2-C4-C5 -178°; C2-C4-C5-C6 -179°; C4-C5-C6-C7 94°; C9-C10-C11-O12 -179°; C10-C11-O13-H25 -180° | 3.0
5: C1-C2-C4-C5 180°; C2-C4-C5-C6 180°; C4-C5-C6-C7 -91°; C9-C10-C11-O12 0°; C10-C11-O13-H25 180° | 3.4

**CC(=O)CCc1cccc(C2CCC2)c1**

1: C1-C2-C4-C5 158°; C2-C4-C5-C6 -73°; C4-C5-C6-C7 -87°; C9-C10-C11-C12 -128° | 0.0
2: C1-C2-C4-C5 116°; C2-C4-C5-C6 -62°; C4-C5-C6-C7 -84°; C9-C10-C11-C12 51° | 1.7
3: C1-C2-C4-C5 126°; C2-C4-C5-C6 -66°; C4-C5-C6-C7 -87°; C9-C10-C11-C12 -42° | 2.7
4: C1-C2-C4-C5 180°; C2-C4-C5-C6 180°; C4-C5-C6-C7 -90°; C9-C10-C11-C12 -128° | 3.0
5: C1-C2-C4-C5 180°; C2-C4-C5-C6 -180°; C4-C5-C6-C7 -90°; C9-C10-C11-C12 -54° | 3.1

**CC(=O)CCc1cccc(C=O)c1**

1: C1-C2-C4-C5 -164°; C2-C4-C5-C6 72°; C4-C5-C6-C7 -99°; C9-C10-C11-O12 179° | 0.0
2: C1-C2-C4-C5 162°; C2-C4-C5-C6 -72°; C4-C5-C6-C7 -84°; C9-C10-C11-O12 0° | 0.8
3: C1-C2-C4-C5 161°; C2-C4-C5-C6 -73°; C4-C5-C6-C7 95°; C9-C10-C11-O12 -1° | 1.5
4: C1-C2-C4-C5 -176°; C2-C4-C5-C6 -180°; C4-C5-C6-C7 97°; C9-C10-C11-O12 -179° | 3.4